# Computed conformers (isolated molecules, atoms numbered as in the SMILES, hydrogens last, from a machine-learned potential, ±0.004 eV)

## C=C[C@@H](OC/C=C\[S@](C)=O)c1ccc(N)cc1

conformer  shape                                                                                        energy above the lowest (eV)
1          C1-C2-C3-O4 -138°; C2-C3-O4-C5 -172°; C3-O4-C5-C6 69°; O4-C5-C6-C7 -127°; C6-C7-S8-C9 -122°  0.000
2          C1-C2-C3-O4 -131°; C2-C3-O4-C5 -167°; C3-O4-C5-C6 -171°; O4-C5-C6-C7 22°; C6-C7-S8-C9 -93°   0.047
3          C1-C2-C3-O4 120°; C2-C3-O4-C5 -173°; C3-O4-C5-C6 -172°; O4-C5-C6-C7 20°; C6-C7-S8-C9 -92°    0.054
4          C1-C2-C3-O4 121°; C2-C3-O4-C5 -173°; C3-O4-C5-C6 -169°; O4-C5-C6-C7 17°; C6-C7-S8-C9 -91°    0.056
5          C1-C2-C3-O4 -4°; C2-C3-O4-C5 -177°; C3-O4-C5-C6 -105°; O4-C5-C6-C7 138°; C6-C7-S8-C9 -143°   0.070

## C/C(=C/CN)S(C)(=O)=O

conformer  shape                                                 energy above the lowest (eV)
1          C2-C3-C4-N5 89°; C3-C4-N5-H16 54°; C1-C2-S6-C7 -97°   0.000
2          C2-C3-C4-N5 100°; C3-C4-N5-H16 59°; C1-C2-S6-C7 109°  0.032
3          C2-C3-C4-N5 87°; C3-C4-N5-H16 -80°; C1-C2-S6-C7 52°   0.054
4          C2-C3-C4-N5 71°; C3-C4-N5-H16 48°; C1-C2-S6-C7 73°    0.069
5          C2-C3-C4-N5 -81°; C3-C4-N5-H16 67°; C1-C2-S6-C7 -56°  0.069